Isomers of C10H15N (computed, gas phase, 298.15 K, machine-learned potential, ±0.9 kJ/mol)

isomer	ΔH relative to the lowest isomer listed (kJ/mol)
C=C[C@H](CC#N)C[C@@H](C)C=C	0
C=C[C@H](CC#N)C[C@H](C)C=C	1